Distorted molecules, calculated forces (kcal/mol/Å, ±0.2) and positions (Å). Atoms in the order of the SMILES, hydrogens last

**COc1ccc(C(=O)CCC(=O)C(F)F)cc1**

Energy above the relaxed shape: 13.7 kcal/mol

29
forces, positions
C 0.2 0.5 -0.5 5.214 -0.884 1.346
O -0.5 0.3 0.2 4.410 -1.324 0.265
C 0.4 -0.2 -0.2 3.113 -0.941 0.261
C 0.2 0.3 0.3 2.350 -1.399 -0.816
C -0.3 -0.1 -0.3 1.013 -1.065 -0.905
C 0.0 0.4 0.2 0.409 -0.265 0.071
C 3.8 -1.3 -1.4 -1.022 0.111 0.012
O 0.2 0.0 1.1 -1.515 0.869 0.830
C -19.3 -5.7 23.1 -1.884 -0.462 -1.096
C 74.0 65.4 -206.0 -3.377 -0.093 -0.782
C -7.7 -12.0 22.5 -3.472 1.446 -1.019
O -2.0 -14.9 2.8 -2.906 2.092 -1.864
C 0.3 4.0 -2.6 -4.378 2.131 0.005
F -0.3 -0.5 0.4 -5.523 1.402 0.130
F -1.3 2.3 0.7 -4.714 3.363 -0.405
C 0.3 -0.1 0.2 1.183 0.192 1.135
C -0.2 0.0 -0.4 2.526 -0.140 1.243
H -0.1 -0.3 -0.1 5.270 0.205 1.376
H 0.3 -0.1 0.0 6.201 -1.293 1.165
H -0.2 -0.1 0.4 4.833 -1.258 2.296
H 0.1 -0.2 -0.1 2.830 -2.011 -1.565
H 0.2 -0.1 0.3 0.440 -1.427 -1.747
H -9.2 2.6 0.4 -1.514 -0.086 -2.052
H 2.6 -0.5 0.0 -1.782 -1.548 -1.116
H 7.3 4.0 30.1 -3.964 -0.500 -1.667
H -48.7 -43.6 128.5 -3.703 -0.387 0.069
H 0.2 -0.3 0.0 -3.895 2.190 0.980
H -0.1 0.1 0.1 0.714 0.814 1.884
H 0.2 0.1 0.3 3.099 0.225 2.080

Bond to hydrogen, length, relaxed length, force on H away from its neighbour:
C1–H18 1.091 1.091 -0.3
C1–H19 1.084 1.084 0.3
C1–H20 1.090 1.090 0.5
C4–H21 1.080 1.080 0.2
C5–H22 1.081 1.081 -0.3
C9–H23 1.092 1.092 -2.6
C9–H24 1.091 1.091 0.7
C10–H25 1.137 1.091 -28.6
C10–H26 0.958 1.088 144.2
C13–H27 1.090 1.090 0.1
C16–H28 1.081 1.081 0.2
C17–H29 1.078 1.078 0.4

**CO[C@](O)(CCC(=O)O)c1ccc(F)cc1**

Energy above the relaxed shape: 6.6 kcal/mol

29
forces, positions
C -0.9 0.5 0.7 0.635 -0.415 2.370
O 0.5 0.2 0.4 -0.391 -0.001 1.478
C 0.1 -0.4 -0.4 0.074 0.370 0.191
O -0.3 0.4 0.3 1.042 1.370 0.265
C -0.3 -0.1 0.0 -1.184 0.824 -0.570
C -0.1 -0.1 0.4 -2.206 1.627 0.227
C -0.1 -0.4 -0.2 -1.796 3.009 0.633
O 0.1 0.4 0.0 -0.678 3.473 0.607
O -0.3 0.0 0.2 -2.841 3.729 1.066
C -0.1 0.2 0.1 0.702 -0.820 -0.518
C 1.1 1.1 -0.5 1.868 -0.688 -1.264
C -3.8 9.8 5.2 2.413 -1.782 -1.931
C -44.2 89.4 54.1 1.772 -3.001 -1.834
F 53.1 -108.4 -65.2 2.251 -3.979 -2.421
C -5.3 9.0 6.0 0.612 -3.170 -1.098
C 0.0 -0.9 -0.1 0.081 -2.068 -0.442
H -0.1 -0.1 -0.1 1.380 0.368 2.494
H 0.2 0.1 -0.4 0.147 -0.613 3.320
H 0.3 -0.5 -0.3 1.124 -1.323 2.017
H 0.2 -0.3 -0.1 0.585 2.211 0.425
H 0.1 0.1 0.0 -0.852 1.372 -1.452
H 0.1 0.2 0.2 -1.696 -0.070 -0.925
H 0.1 0.2 -0.3 -2.461 1.097 1.146
H 0.0 -0.1 0.0 -3.130 1.724 -0.343
H 0.1 0.2 -0.1 -2.493 4.587 1.339
H -0.3 -0.1 0.2 2.352 0.275 -1.316
H 0.2 -0.4 -0.2 3.318 -1.698 -2.514
H 0.3 -0.3 -0.2 0.147 -4.143 -1.044
H -0.6 0.3 0.4 -0.816 -2.178 0.151

Bond to hydrogen, length, relaxed length, force on H away from its neighbour:
C1–H17 1.088 1.088 -0.2
C1–H18 1.086 1.086 -0.5
C1–H19 1.090 1.090 0.6
O4–H20 0.970 0.970 -0.4
C5–H21 1.090 1.090 0.1
C5–H22 1.090 1.090 -0.3
C6–H23 1.091 1.091 -0.4
C6–H24 1.090 1.090 0.0
O9–H25 0.965 0.965 0.2
C11–H26 1.079 1.079 -0.2
C12–H27 1.080 1.080 0.2
C15–H28 1.080 1.080 0.1
C16–H29 1.081 1.081 0.7

**O=C[C@H]1C=C(F)C1**

Energy above the relaxed shape: 16.7 kcal/mol

12
forces, positions
O -13.6 26.8 -102.5 -0.625 1.247 1.974
C 19.1 -60.6 109.7 -0.760 1.399 0.707
C -82.1 23.8 13.9 -0.546 0.209 -0.220
C -11.0 -38.0 21.8 0.669 0.321 -1.025
C 52.6 -62.1 27.5 1.080 -0.810 -0.533
F -17.1 13.5 -3.4 2.207 -1.545 -0.699
C -21.5 -18.5 7.6 -0.039 -1.141 0.388
H -1.2 13.0 -1.1 -1.044 2.338 0.256
H 21.0 0.7 4.2 -1.523 0.099 -0.775
H 29.0 61.3 -62.0 1.020 0.921 -1.730
H 18.5 39.2 4.3 -0.633 -2.100 0.135
H 6.3 0.8 -19.9 0.094 -1.098 1.490

Bond to hydrogen, length, relaxed length, force on H away from its neighbour:
C2–H8 1.080 1.105 12.1
C3–H9 1.129 1.091 -20.3
C4–H10 0.990 1.077 91.6
C7–H11 1.156 1.088 -43.0
C7–H12 1.111 1.085 -19.0

**CC(=O)[C@H]1CC[C@H](C(C)=O)C1**

Energy above the relaxed shape: 185.7 kcal/mol

25
forces, positions
C -56.2 165.8 -31.8 -3.118 -0.678 1.962
C -85.6 26.5 -192.5 -2.287 0.102 1.016
O 91.9 -47.5 166.8 -2.962 0.534 -0.248
C -5.6 -8.5 -110.7 -0.802 0.122 1.102
C -248.3 7.2 -195.9 -0.122 -1.142 0.603
C 151.1 -99.8 70.9 -0.001 -0.662 -1.057
C -116.9 33.5 -1.0 0.758 0.618 -0.866
C 189.2 -67.4 41.5 2.145 0.617 -0.575
C -55.2 -176.0 214.1 3.214 0.418 -1.883
O -81.3 28.7 -69.8 2.776 0.411 0.533
C 74.0 19.1 -33.5 -0.102 1.213 0.345
H 1.1 -4.4 10.3 -4.122 -0.723 1.552
H -16.5 8.0 6.5 -3.020 -0.149 2.908
H 72.0 -160.5 26.2 -2.685 -1.488 2.171
H 35.8 15.4 165.8 -0.590 0.195 2.023
H 30.6 27.4 44.0 -0.843 -2.021 0.295
H 174.4 -46.6 73.1 0.722 -1.387 0.901
H -58.4 24.6 -22.6 -0.787 -0.926 -1.662
H -25.6 14.2 23.0 0.788 -1.382 -1.549
H -3.2 28.1 -4.1 0.643 1.084 -1.830
H 17.0 237.1 -157.7 3.305 1.158 -2.366
H -4.5 -39.6 -34.0 2.634 -0.302 -2.354
H -16.2 -12.2 3.9 4.213 0.154 -1.522
H -61.3 40.9 -38.0 -0.746 1.919 0.019
H -2.4 -14.1 45.3 0.656 1.907 0.708

Bond to hydrogen, length, relaxed length, force on H away from its neighbour:
C1–H12 1.085 1.086 -4.7
C1–H13 1.088 1.091 8.1
C1–H14 0.942 1.090 176.9
C4–H15 0.948 1.090 170.3
C5–H16 1.178 1.092 -50.7
C5–H17 0.928 1.088 194.4
C6–H18 1.026 1.090 51.7
C6–H19 1.176 1.091 -35.5
C7–H20 1.077 1.090 16.2
C9–H21 0.888 1.091 285.0
C9–H22 1.038 1.090 45.4
C9–H23 1.095 1.085 -10.6
C11–H24 1.010 1.088 80.0
C11–H25 1.090 1.087 4.4